Enthalpies of isomers, calculated (gas phase, 298.15 K, from a machine-learned potential, ±0.009 eV):

C7H12BF3O2

| isomer | ΔH relative to the lowest isomer listed (eV) |
| --- | --- |
| OB(O)[C@H]1CCCC[C@@H]1C(F)(F)F | 0.000 |
| OB(O)[C@H]1CCCC[C@H]1C(F)(F)F | 0.071 |

C12H16F2N2O2

| isomer | ΔH relative to the lowest isomer listed (eV) |
| --- | --- |
| Cc1nc(NC(=O)[C@H]2CCCC[C@H]2C(F)F)co1 | 0.000 |
| Cc1nc(NC(=O)[C@H]2CCCC[C@@H]2C(F)F)co1 | 0.081 |

C9H18

| isomer | ΔH relative to the lowest isomer listed (eV) |
| --- | --- |
| CC(C)/C=C/CC(C)C | 0.000 |
| CC(C)/C=C\CC(C)C | 0.044 |

C8H14N2O2

| isomer | ΔH relative to the lowest isomer listed (eV) |
| --- | --- |
| C=C[C@H](COC)N/C=C\C(N)=O | 0.000 |
| C=C[C@H](COC)N/C=C/C(N)=O | 0.139 |

C6H8O4

| isomer | ΔH relative to the lowest isomer listed (eV) |
| --- | --- |
| O=C[C@H]1COC(=O)[C@@H]1CO | 0.000 |
| O=C[C@H]1COC(=O)[C@H]1CO | 0.036 |

C5H7FO3

| isomer | ΔH relative to the lowest isomer listed (eV) |
| --- | --- |
| COCC(=O)/C=C(\O)F | 0.000 |
| COCC(=O)/C=C(/O)F | 0.623 |